Enthalpies of isomers, calculated (gas phase, 298.15 K)

C9H14O2 (±0.2 kcal/mol)

isomer: enthalpy above the lowest of these (kcal/mol)
CC(C)(C)/C=C/C=C/C(=O)O: 0.0
CC(C)(C)/C=C/C=C\C(=O)O: 1.3
CC(C)(C)/C=C\C=C\C(=O)O: 4.2
CC(C)(C)/C=C\C=C/C(=O)O: 6.7

C7H8O2 (±0.19 kcal/mol)

C#CC[C@H](O)[C@H](O)C#C: 0.0
C#CC[C@H](O)[C@@H](O)C#C: 0.1

C4H4FNO3 (±0.4 kcal/mol)

O=C1NC(=O)[C@H](F)[C@H]1O: 0.0
O=C(O)[C@H]1C(=O)N[C@@H]1F: 4.1
O=C(O)CC(=O)/N=C/F: 5.9
NC(=O)C(=O)C(=O)CF: 19.1

C6H11NO3S (±0.5 kcal/mol)

CSCC(=O)NCOC(C)=O: 0.0
CC(=O)NCSCOC(C)=O: 0.6
CSCN(C=O)COC(C)=O: 8.7